## Geometry of C#Cn1cc2c(OC(F)(F)F)nnc(/C(=N/O)NN)c2n1, C9H6F3N7O2 (calculated, gas phase, Å, at the energy minimum)

27
C9H6F3N7O2
C 2.37 3.10 -0.78
F -0.31 -1.56 4.29
N -0.70 -3.44 -1.58
C -0.28 0.05 1.95
O -1.34 -0.63 -4.16
O -0.10 0.41 3.25
C -0.93 -1.05 -2.03
F -2.03 -0.27 4.16
H 0.30 -3.31 -1.46
H 3.76 4.72 -1.53
N -1.24 -2.36 -2.30
H -1.38 -2.56 -3.27
N -0.99 -0.10 -2.90
F -0.35 0.29 5.38
N -1.01 -0.97 1.64
H -1.32 0.15 -4.72
C -0.71 -0.30 4.25
H -1.11 -3.43 -0.66
C 0.39 0.85 1.00
C 1.26 1.92 1.01
C -0.62 -0.62 -0.65
N -1.18 -1.31 0.31
N 1.55 2.14 -0.30
C 0.22 0.50 -0.36
H 1.68 2.53 1.78
C 3.11 3.96 -1.17
N 0.93 1.29 -1.17

Rotational constants (GHz): 0.380, 0.214, 0.145